Geometry (computed, gas phase, Å, at the energy minimum)

25
C11H11N3
C 0.6134 -1.7795 4.0759
H 0.4541 0.8963 1.2146
C -0.3705 0.2100 1.0573
C -0.8976 1.1908 -3.7372
H 0.5482 2.4245 -4.7356
C -1.2534 0.5750 -2.5428
H 1.9813 2.6576 -2.7303
C 0.2044 -1.4465 2.8092
H 1.3567 1.5683 -0.6256
H 1.0540 -2.2108 1.0175
C 1.0693 2.0797 -2.6789
C 0.2651 1.9471 -3.8085
C 0.7121 1.4658 -1.4876
C -0.8507 -0.5381 2.2655
N 1.6238 -2.6898 3.9938
H -2.1596 -0.0146 -2.4902
H -1.5261 1.0767 -4.6089
H -1.7406 -1.1154 2.0068
H 0.2480 -1.4267 5.0229
H -1.1359 0.1555 3.0573
N 1.0118 -2.1922 2.0219
C -0.8890 0.0402 -0.1642
C -0.4611 0.7077 -1.3999
H -1.7253 -0.6446 -0.2734
N 1.8677 -2.9368 2.7405
SMILES: C(=C\c1ccccc1)/Cc1cnn[nH]1

24
C8H13N3
H -1.3081 -2.9860 -2.4427
C 0.0314 -0.4291 -0.5458
H -2.1749 -1.6105 -1.7607
H -1.6336 0.7982 -1.1716
C -1.2991 -2.2498 -1.6389
H -1.3962 -2.7733 -0.6887
C 0.9572 -0.5210 0.4812
H 2.0464 1.9271 3.3700
H -0.6028 2.8623 2.5305
H 1.6873 -1.3238 0.4856
H 1.0525 -0.1550 -3.0920
H 0.8312 -2.0928 -1.5529
N 0.1835 2.2411 2.4884
C -0.0186 -1.4169 -1.6825
C 1.0064 2.0506 3.6598
H 0.1276 -1.4625 -3.8428
H -0.7030 -0.0429 -3.2143
N -0.8326 1.5161 0.5651
N 1.0236 0.3307 1.5066
H 0.9163 2.9326 4.2877
C 0.1276 -0.7275 -3.0379
C 0.1266 1.3221 1.4915
H 0.7108 1.1701 4.2328
C -0.8595 0.6400 -0.4284
SMILES: CNc1ncc(C(C)C)cn1